Distorted molecules, calculated positions (pm) and forces (nN, ±0.014). Atoms in the order of the SMILES, hydrogens last

# C=C[C@@H](C)S/C=C/B(O)O

Energy above the relaxed shape: 87 zJ

C1: at (157.7, 207.6, -12.2); force (0.057, -0.051, -0.005)
C2: at (47.7, 197.9, 62.3); force (-0.064, 0.024, 0.015)
C3: at (25.9, 92.5, 165.7); force (0.054, 0.036, -0.017)
C4: at (-6.0, 152.4, 302.0); force (-0.001, 0.011, 0.027)
S5: at (-115.7, -13.8, 121.1); force (0.004, -0.069, -0.086)
C6: at (-59.5, -83.6, -28.2); force (0.042, 0.046, 0.022)
C7: at (-124.6, -179.6, -95.8); force (-0.339, -0.477, -0.322)
B8: at (-69.4, -234.8, -229.2); force (-0.478, -1.870, -2.231)
O9: at (-138.0, -334.8, -303.7); force (-5.287, 6.676, 14.718)
O10: at (49.5, -185.3, -276.5); force (0.041, 0.185, 0.220)
H11: at (169.2, 285.8, -85.8); force (0.001, -0.008, 0.008)
H12: at (239.1, 137.0, -1.2); force (-0.034, 0.036, -0.011)
H13: at (-33.5, 268.7, 49.5); force (0.015, -0.008, -0.003)
H14: at (114.1, 28.7, 172.7); force (-0.003, -0.010, -0.001)
H15: at (76.8, 214.9, 335.0); force (-0.013, -0.014, -0.014)
H16: at (-95.6, 214.3, 296.5); force (0.006, -0.004, 0.002)
H17: at (-22.8, 74.3, 376.0); force (-0.006, 0.000, -0.003)
H18: at (33.3, -42.6, -66.4); force (0.018, 0.013, -0.007)
H19: at (-217.7, -218.5, -56.0); force (0.003, 0.021, 0.018)
H20: at (-104.8, -362.6, -375.9); force (6.050, -4.540, -12.416)
H21: at (78.4, -222.4, -359.9); force (-0.068, 0.003, 0.085)

# CO/C=C\[C@@H]1C[C@H]1NC(C)=O

Energy above the relaxed shape: 60 zJ

C1: at (139.8, -182.9, 279.7); force (0.006, -0.024, -0.030)
O2: at (104.9, -107.3, 165.0); force (-0.006, -0.033, 0.003)
C3: at (106.4, 27.3, 184.9); force (-0.001, 0.059, 0.056)
C4: at (92.1, 113.1, 83.8); force (-0.016, -0.004, 0.002)
C5: at (75.4, 71.3, -56.3); force (-0.047, 0.071, 0.059)
C6: at (100.1, 168.0, -169.0); force (-4.174, 3.858, 8.593)
C7: at (-40.0, 126.0, -137.2); force (-0.052, 0.051, 0.139)
N8: at (-106.1, 39.3, -228.8); force (0.051, 0.027, -0.019)
C9: at (-194.4, -59.4, -193.8); force (0.024, -0.010, -0.015)
C10: at (-207.4, -87.6, -46.3); force (0.035, -0.001, 0.021)
O11: at (-257.0, -120.4, -278.5); force (-0.020, -0.003, -0.023)
H12: at (128.8, -287.4, 252.7); force (0.004, 0.012, 0.004)
H13: at (73.2, -159.9, 363.0); force (-0.002, 0.003, 0.016)
H14: at (243.0, -163.7, 309.2); force (-0.005, 0.012, 0.003)
H15: at (118.3, 60.2, 287.5); force (0.000, -0.021, -0.046)
H16: at (91.1, 218.6, 107.8); force (0.005, -0.019, -0.009)
H17: at (99.2, -31.9, -77.4); force (0.014, -0.012, -0.008)
H18: at (138.8, 133.1, -248.5); force (4.335, -3.940, -8.880)
H19: at (128.8, 268.9, -143.6); force (-0.082, 0.003, 0.115)
H20: at (-102.0, 199.5, -87.0); force (-0.010, -0.026, 0.015)
H21: at (-106.7, 62.8, -326.7); force (-0.022, -0.010, 0.004)
H22: at (-237.2, 2.2, 7.8); force (-0.008, 0.011, 0.004)
H23: at (-112.3, -120.2, -4.2); force (-0.014, -0.004, -0.003)
H24: at (-282.2, -165.0, -33.3); force (-0.016, -0.003, -0.002)